Isomers, calculated (isolated molecules, 298.15 K, ±2 kJ/mol)

C10H11BrFNO:

isomer: relative enthalpy (kJ/mol)
CO/C(CBr)=N/Cc1ccc(F)cc1: 127.6
CN(CBr)C(=O)Cc1ccc(F)cc1: 35.9
CC(=O)NC[C@H](Br)c1ccc(F)cc1: 0.0

C3H5N5O2:

O/N=C\NCc1nnon1: 292.5
NCn1nncc1[N+](=O)[O-]: 274.3
COc1nnn(/C=N/O)n1: 231.1
NCn1cnc([N+](=O)[O-])n1: 208.7
NCNC(=O)c1nnon1: 112.2
NC(=O)c1n[nH]c(NO)n1: 0.0